## Computed bonds broken and formed (isolated molecules, 298.15 K, bond dissociation enthalpies in kJ/mol, from a machine-learned potential, ±2 kJ/mol)

CC(C)CC=C=Cc1ccc(F)cc1 + [H][H] -> Fc1ccccc1 + C=C=CCC(C)C: ΔH -14 kJ/mol
  broken: C-C in CC(C)CC=C=Cc1ccc(F)cc1 403, H-H in [H][H] 435
  formed: C-H in Fc1ccccc1 476, C-H in C=C=CCC(C)C 376